# Conformers (computed, isolated molecules, atoms numbered as in the SMILES, hydrogens last, ±0.1 kcal/mol)

## C#CN1CC[C@H]2C[C@@H](CCOCN)[C@@H](N)[C@]21CCO

conformer: shape, ΔE (kcal/mol)
1: C7-C8-C9-C10 -76°; C8-C9-C10-O11 67°; C9-C10-O11-C12 82°; C10-O11-C12-N13 78°; O11-C12-N13-H35 53°; hydrogen bond O19-H···N15 1.86 Å, 0.00
2: C7-C8-C9-C10 179°; C8-C9-C10-O11 -172°; C9-C10-O11-C12 63°; C10-O11-C12-N13 51°; O11-C12-N13-H35 -68°, 0.46
3: C7-C8-C9-C10 -178°; C8-C9-C10-O11 175°; C9-C10-O11-C12 79°; C10-O11-C12-N13 175°; O11-C12-N13-H35 61°, 0.65
4: C7-C8-C9-C10 -73°; C8-C9-C10-O11 63°; C9-C10-O11-C12 79°; C10-O11-C12-N13 77°; O11-C12-N13-H35 -68°, 1.64
5: C7-C8-C9-C10 -179°; C8-C9-C10-O11 -76°; C9-C10-O11-C12 -90°; C10-O11-C12-N13 -69°; O11-C12-N13-H35 -77°, 1.86

## CC(=O)NC(=O)CCC(=O)C1CC1

1: C1-C2-N4-C5 5°; C2-N4-C5-O6 -1°; N4-C5-C7-C8 -76°; C5-C7-C8-C9 82°; C7-C8-C9-O10 1°; hydrogen bond N4-H···O10 2.02 Å, 0.00
2: C1-C2-N4-C5 -2°; C2-N4-C5-O6 0°; N4-C5-C7-C8 153°; C5-C7-C8-C9 -67°; C7-C8-C9-O10 -3°, 0.24
3: C1-C2-N4-C5 178°; C2-N4-C5-O6 176°; N4-C5-C7-C8 -169°; C5-C7-C8-C9 69°; C7-C8-C9-O10 9°, 0.97
4: C1-C2-N4-C5 -179°; C2-N4-C5-O6 174°; N4-C5-C7-C8 -170°; C5-C7-C8-C9 68°; C7-C8-C9-O10 8°, 1.03

## O=C[C@H]1CC[C@H](S(=O)(=O)Nc2nnco2)C1

1: O1-C2-C3-C4 -105°; C5-C6-S7-O8 68°; C6-S7-N10-C11 -92°; S7-N10-C11-N12 -134°, 0.00
2: O1-C2-C3-C4 -105°; C5-C6-S7-O8 -179°; C6-S7-N10-C11 92°; S7-N10-C11-N12 137°, 0.10
3: O1-C2-C3-C4 -112°; C5-C6-S7-O8 -75°; C6-S7-N10-C11 -78°; S7-N10-C11-N12 43°, 0.98
4: O1-C2-C3-C4 -113°; C5-C6-S7-O8 65°; C6-S7-N10-C11 -90°; S7-N10-C11-N12 -135°, 1.11
5: O1-C2-C3-C4 -6°; C5-C6-S7-O8 -73°; C6-S7-N10-C11 -91°; S7-N10-C11-N12 -135°, 1.72

## CSCNS(=O)(=O)c1cccc(C(C)(C)C)c1

1: C1-S2-C3-N4 66°; S2-C3-N4-S5 -162°; C3-N4-S5-O6 51°; N4-S5-C8-C9 -87°; C11-C12-C13-C14 -120°, 0.00
2: C1-S2-C3-N4 -66°; S2-C3-N4-S5 167°; C3-N4-S5-O6 177°; N4-S5-C8-C9 -94°; C11-C12-C13-C14 179°, 0.13
3: C1-S2-C3-N4 -65°; S2-C3-N4-S5 144°; C3-N4-S5-O6 162°; N4-S5-C8-C9 -82°; C11-C12-C13-C14 -4°, 0.78
4: C1-S2-C3-N4 65°; S2-C3-N4-S5 -155°; C3-N4-S5-O6 -33°; N4-S5-C8-C9 -108°; C11-C12-C13-C14 -121°, 0.81
5: C1-S2-C3-N4 66°; S2-C3-N4-S5 -157°; C3-N4-S5-O6 -32°; N4-S5-C8-C9 73°; C11-C12-C13-C14 121°, 0.92

## OC(O)(C[C@H]1CO1)C(F)(F)F

1: H12-O1-C2-O3 44°; O1-C2-O3-H13 87°; O1-C2-C4-C5 -59°; C2-C4-C5-C6 -131°; O1-C2-C8-F9 -179°; hydrogen bond O3-H···O7 1.93 Å, 0.00
2: H12-O1-C2-O3 -82°; O1-C2-O3-H13 -49°; O1-C2-C4-C5 -56°; C2-C4-C5-C6 -36°; O1-C2-C8-F9 -179°; hydrogen bond O1-H···O7 1.84 Å, 0.56
3: H12-O1-C2-O3 -146°; O1-C2-O3-H13 -47°; O1-C2-C4-C5 60°; C2-C4-C5-C6 -126°; O1-C2-C8-F9 -175°; hydrogen bond O1-H···O7 1.93 Å, 1.66
4: H12-O1-C2-O3 -72°; O1-C2-O3-H13 -52°; O1-C2-C4-C5 -62°; C2-C4-C5-C6 93°; O1-C2-C8-F9 62°, 3.69
5: H12-O1-C2-O3 -59°; O1-C2-O3-H13 -57°; O1-C2-C4-C5 56°; C2-C4-C5-C6 103°; O1-C2-C8-F9 -173°, 4.18

## CC(=O)Nc1ccc(CF)[nH]1

1: C1-C2-N4-C5 -179°; C2-N4-C5-C6 179°; C7-C8-C9-F10 -108°; hydrogen bond N11-H···O3 2.02 Å, 0.00
2: C1-C2-N4-C5 178°; C2-N4-C5-C6 -179°; C7-C8-C9-F10 2°; hydrogen bond N11-H···O3 2.00 Å, 2.95
3: C1-C2-N4-C5 177°; C2-N4-C5-C6 3°; C7-C8-C9-F10 -118°, 5.84
4: C1-C2-N4-C5 -178°; C2-N4-C5-C6 0°; C7-C8-C9-F10 116°, 5.97